Conformers, calculated (gas phase, atoms numbered as in the SMILES, hydrogens last, ±0.1 kcal/mol)

O=C(O)COC(=O)[C@@H](O)C1CC1

conformer: shape | ΔE (kcal/mol)
1: O1-C2-O3-H13 0°; O1-C2-C4-O5 -4°; C2-C4-O5-C6 -75°; C4-O5-C6-O7 -6°; O5-C6-C8-O9 170°; hydrogen bond O9-H···O7 2.07 Å | 0.00
2: O1-C2-O3-H13 0°; O1-C2-C4-O5 4°; C2-C4-O5-C6 74°; C4-O5-C6-O7 5°; O5-C6-C8-O9 180°; hydrogen bond O9-H···O7 2.06 Å | 1.02

O=C(O)COC(=O)[C@@H](O)S

1: O1-C2-O3-H11 0°; O1-C2-C4-O5 0°; C2-C4-O5-C6 -71°; C4-O5-C6-O7 -7°; O5-C6-C8-O9 159°; hydrogen bond O9-H···O7 2.20 Å | 0.00
2: O1-C2-O3-H11 -1°; O1-C2-C4-O5 1°; C2-C4-O5-C6 76°; C4-O5-C6-O7 2°; O5-C6-C8-O9 154°; hydrogen bond O9-H···O7 2.18 Å | 0.34
3: O1-C2-O3-H11 0°; O1-C2-C4-O5 2°; C2-C4-O5-C6 75°; C4-O5-C6-O7 4°; O5-C6-C8-O9 166°; hydrogen bond O9-H···O7 2.17 Å | 1.04
4: O1-C2-O3-H11 -1°; O1-C2-C4-O5 3°; C2-C4-O5-C6 77°; C4-O5-C6-O7 8°; O5-C6-C8-O9 -38° | 1.05

16
O=C(O)COC(=O)[C@@H](O)S conformer 1, 0.00 kcal/mol
O -0.082 -1.857 -0.842
C -0.297 -1.978 0.331
O -0.165 -3.126 1.013
C -0.764 -0.879 1.258
O -0.909 0.344 0.557
C 0.248 0.900 0.179
O 1.335 0.495 0.502
C 0.061 2.096 -0.725
O 1.196 2.894 -0.697
S -0.408 1.481 -2.384
H 0.133 -3.795 0.383
H -1.746 -1.128 1.649
H -0.056 -0.785 2.079
H -0.786 2.693 -0.397
H 1.952 2.306 -0.583
H 0.288 0.339 -2.323

16
O=C(O)COC(=O)[C@@H](O)S conformer 2, 0.34 kcal/mol
O 2.256 0.881 0.414
C 1.462 1.222 1.242
O 1.782 1.638 2.479
C -0.037 1.268 1.057
O -0.394 0.824 -0.240
C -0.341 -0.499 -0.408
O -0.052 -1.291 0.452
C -0.726 -0.925 -1.806
O -0.120 -2.132 -2.121
S -2.554 -0.955 -1.893
H 2.744 1.594 2.550
H -0.379 2.296 1.136
H -0.511 0.664 1.827
H -0.429 -0.169 -2.528
H 0.002 -2.607 -1.289
H -2.704 -1.810 -0.874

16
O=C(O)COC(=O)[C@@H](O)S conformer 3, 1.04 kcal/mol
O 2.158 1.124 -0.299
C 1.407 1.421 -1.182
O 1.543 2.502 -1.968
C 0.183 0.635 -1.594
O 0.008 -0.490 -0.749
C -0.456 -0.197 0.470
O -0.783 0.900 0.836
C -0.569 -1.422 1.355
O -0.744 -1.045 2.676
S -1.966 -2.410 0.683
H 2.337 2.965 -1.672
H 0.322 0.248 -2.599
H -0.687 1.288 -1.569
H 0.337 -2.016 1.278
H -1.191 -0.189 2.669
H -1.900 -3.314 1.666

16
O=C(O)COC(=O)[C@@H](O)S conformer 4, 1.05 kcal/mol
O -1.266 1.567 -0.462
C -0.968 0.965 -1.456
O -1.593 1.093 -2.635
C 0.168 -0.025 -1.567
O 0.788 -0.193 -0.307
C 0.099 -0.983 0.551
O -0.874 -1.612 0.248
C 0.717 -0.916 1.932
O 2.110 -0.848 1.911
S -0.099 0.454 2.821
H -2.304 1.734 -2.511
H 0.924 0.365 -2.242
H -0.215 -0.968 -1.950
H 0.450 -1.823 2.464
H 2.363 -0.036 1.462
H -0.300 1.224 1.742

O=C(O)COC(=O)[C@@H](O)[N+](=O)[O-]

1: O1-C2-O3-H13 -1°; O1-C2-C4-O5 0°; C2-C4-O5-C6 75°; C4-O5-C6-O7 4°; O5-C6-C8-O9 173°; hydrogen bond O9-H···O7 2.16 Å | 0.00
2: O1-C2-O3-H13 0°; O1-C2-C4-O5 1°; C2-C4-O5-C6 -72°; C4-O5-C6-O7 -10°; O5-C6-C8-O9 165° | 0.32
3: O1-C2-O3-H13 -2°; O1-C2-C4-O5 174°; C2-C4-O5-C6 -71°; C4-O5-C6-O7 -8°; O5-C6-C8-O9 166° | 0.71
4: O1-C2-O3-H13 2°; O1-C2-C4-O5 -173°; C2-C4-O5-C6 74°; C4-O5-C6-O7 0°; O5-C6-C8-O9 172°; hydrogen bond O9-H···O7 2.18 Å | 1.18
5: O1-C2-O3-H13 -1°; O1-C2-C4-O5 -3°; C2-C4-O5-C6 70°; C4-O5-C6-O7 17°; O5-C6-C8-O9 62° | 2.19

17
O=C(O)COC(=O)[C@@H](O)[N+](=O)[O-] conformer 1, 0.00 kcal/mol
O -0.294 1.824 -1.813
C -1.340 1.281 -1.602
O -2.539 1.760 -1.966
C -1.505 -0.047 -0.898
O -0.235 -0.561 -0.524
C 0.322 0.046 0.520
O -0.179 0.907 1.189
C 1.709 -0.508 0.829
O 2.326 0.222 1.793
N 1.479 -1.954 1.297
O 1.695 -2.836 0.486
O 1.074 -2.092 2.436
H -2.384 2.605 -2.405
H -1.942 -0.773 -1.577
H -2.149 0.081 -0.030
H 2.322 -0.603 -0.061
H 1.639 0.647 2.324

17
O=C(O)COC(=O)[C@@H](O)[N+](=O)[O-] conformer 2, 0.32 kcal/mol
O -2.011 -0.336 -0.122
C -1.580 -1.334 -0.622
O -2.295 -2.195 -1.360
C -0.149 -1.811 -0.506
O 0.593 -0.911 0.305
C 0.851 0.263 -0.267
O 0.661 0.547 -1.417
C 1.434 1.264 0.723
O 1.999 2.320 0.086
N 0.246 1.713 1.597
O -0.418 2.636 1.173
O 0.069 1.091 2.628
H -3.195 -1.849 -1.405
H -0.119 -2.773 -0.003
H 0.286 -1.899 -1.499
H 2.124 0.803 1.421
H 1.504 2.472 -0.730

17
O=C(O)COC(=O)[C@@H](O)[N+](=O)[O-] conformer 3, 0.71 kcal/mol
O 0.397 3.456 0.240
C 0.098 2.329 -0.037
O -0.980 1.685 0.424
C 0.915 1.490 -0.997
O 0.461 0.140 -1.086
C 0.699 -0.593 -0.004
O 1.356 -0.262 0.945
C -0.007 -1.943 -0.057
O 0.469 -2.789 0.891
N -1.493 -1.616 0.188
O -2.193 -1.488 -0.800
O -1.832 -1.486 1.347
H -1.435 2.285 1.029
H 1.955 1.534 -0.684
H 0.810 1.905 -1.995
H 0.015 -2.392 -1.044
H 0.763 -2.255 1.640

17
O=C(O)COC(=O)[C@@H](O)[N+](=O)[O-] conformer 4, 1.18 kcal/mol
O -0.268 3.330 1.624
C -0.252 2.466 0.793
O 0.451 2.519 -0.346
C -1.077 1.206 0.929
O -0.813 0.233 -0.081
C 0.344 -0.406 0.052
O 1.150 -0.236 0.925
C 0.552 -1.445 -1.046
O 1.808 -1.957 -1.009
N -0.497 -2.537 -0.777
O -1.500 -2.518 -1.466
O -0.242 -3.314 0.123
H 0.939 3.352 -0.329
H -2.125 1.466 0.819
H -0.900 0.794 1.919
H 0.302 -1.062 -2.029
H 2.127 -1.892 -0.100

O=C(OCBr)[C@@H](O)Cc1ccccc1

1: O1-C2-O3-C4 1°; C2-O3-C4-Br5 85°; O1-C2-C6-O7 -2°; C2-C6-O7-H18 3°; C2-C6-C8-C9 -52°; hydrogen bond O7-H···O1 2.07 Å | 0.00
2: O1-C2-O3-C4 -7°; C2-O3-C4-Br5 -166°; O1-C2-C6-O7 -4°; C2-C6-O7-H18 6°; C2-C6-C8-C9 -49°; hydrogen bond O7-H···O1 2.07 Å | 1.21
3: O1-C2-O3-C4 -4°; C2-O3-C4-Br5 87°; O1-C2-C6-O7 -35°; C2-C6-O7-H18 34°; C2-C6-C8-C9 57°; hydrogen bond O7-H···O1 2.26 Å | 1.38
4: O1-C2-O3-C4 4°; C2-O3-C4-Br5 179°; O1-C2-C6-O7 164°; C2-C6-O7-H18 48°; C2-C6-C8-C9 -59° | 2.85

O=C(OCBr)[C@@H](O)F

1: O1-C2-O3-C4 0°; C2-O3-C4-Br5 84°; O1-C2-C6-O7 -19°; C2-C6-O7-H12 29°; hydrogen bond O7-H···O1 2.19 Å | 0.00
2: O1-C2-O3-C4 -2°; C2-O3-C4-Br5 177°; O1-C2-C6-O7 -22°; C2-C6-O7-H12 31°; hydrogen bond O7-H···O1 2.20 Å | 1.95
3: O1-C2-O3-C4 0°; C2-O3-C4-Br5 -178°; O1-C2-C6-O7 138°; C2-C6-O7-H12 47° | 3.38

12
O=C(OCBr)[C@@H](O)F conformer 1, 0.00 kcal/mol
O 1.352 0.131 0.400
C 0.292 0.014 -0.150
O -0.886 -0.179 0.459
C -0.838 -0.252 1.866
Br -0.870 1.513 2.658
C 0.143 0.027 -1.669
O 1.235 0.579 -2.252
F -0.002 -1.305 -2.026
H 0.071 -0.733 2.203
H -1.737 -0.760 2.182
H -0.753 0.545 -1.998
H 1.992 0.420 -1.672

12
O=C(OCBr)[C@@H](O)F conformer 2, 1.95 kcal/mol
O 0.716 0.926 -0.875
C 0.000 0.359 -0.092
O 0.126 -0.914 0.284
C 1.198 -1.597 -0.360
Br 1.285 -3.357 0.383
C -1.200 1.035 0.564
O -1.058 2.385 0.537
F -2.294 0.628 -0.182
H 2.138 -1.095 -0.166
H 1.006 -1.682 -1.423
H -1.365 0.703 1.585
H -0.552 2.609 -0.255

12
O=C(OCBr)[C@@H](O)F conformer 3, 3.38 kcal/mol
O -0.158 0.364 -1.761
C 0.114 -0.127 -0.703
O -0.330 0.318 0.488
C -1.185 1.450 0.398
Br -1.654 1.948 2.186
C 1.004 -1.352 -0.509
O 1.870 -1.231 0.537
F 0.142 -2.415 -0.317
H -0.668 2.282 -0.064
H -2.093 1.199 -0.137
H 1.572 -1.538 -1.415
H 1.385 -0.898 1.299

O=C(OCBr)[C@@H](O)S

1: O1-C2-O3-C4 -1°; C2-O3-C4-Br5 85°; O1-C2-C6-O7 -28°; C2-C6-O7-H12 31°; C2-C6-S8-H13 -56°; hydrogen bond O7-H···O1 2.21 Å | 0.00
2: O1-C2-O3-C4 -5°; C2-O3-C4-Br5 -83°; O1-C2-C6-O7 -25°; C2-C6-O7-H12 41°; C2-C6-S8-H13 175° | 0.73
3: O1-C2-O3-C4 1°; C2-O3-C4-Br5 85°; O1-C2-C6-O7 -16°; C2-C6-O7-H12 31°; C2-C6-S8-H13 -174° | 0.79
4: O1-C2-O3-C4 -4°; C2-O3-C4-Br5 -176°; O1-C2-C6-O7 -30°; C2-C6-O7-H12 33°; C2-C6-S8-H13 -55°; hydrogen bond O7-H···O1 2.23 Å | 1.90
5: O1-C2-O3-C4 -2°; C2-O3-C4-Br5 -177°; O1-C2-C6-O7 -22°; C2-C6-O7-H12 37°; C2-C6-S8-H13 179° | 2.76

13
O=C(OCBr)[C@@H](O)S conformer 1, 0.00 kcal/mol
O -0.041 1.159 -0.777
C -0.151 0.207 -0.052
O 0.797 -0.232 0.794
C 2.002 0.493 0.783
Br 1.906 2.035 1.951
C -1.392 -0.656 -0.019
O -2.504 0.093 -0.374
S -1.083 -2.110 -1.085
H 2.764 -0.160 1.184
H 2.230 0.865 -0.208
H -1.540 -1.071 0.975
H -2.202 0.769 -0.993
H -0.786 -1.393 -2.177

13
O=C(OCBr)[C@@H](O)S conformer 2, 0.73 kcal/mol
O -0.897 0.205 -1.272
C -0.247 -0.153 -0.331
O -0.681 -0.180 0.944
C -1.961 0.364 1.159
Br -1.874 2.290 1.334
C 1.191 -0.618 -0.446
O 1.447 -1.097 -1.721
S 2.211 0.833 0.028
H -2.624 0.154 0.329
H -2.314 -0.027 2.102
H 1.384 -1.418 0.263
H 1.003 -0.509 -2.344
H 3.361 0.155 -0.046

13
O=C(OCBr)[C@@H](O)S conformer 3, 0.79 kcal/mol
O 0.934 -1.125 0.502
C 0.141 -0.306 0.132
O 0.035 0.154 -1.128
C 0.929 -0.410 -2.058
Br 0.239 -2.072 -2.772
C -0.852 0.362 1.061
O -0.958 -0.347 2.245
S -0.247 2.084 1.286
H 1.003 0.285 -2.882
H 1.882 -0.640 -1.597
H -1.831 0.402 0.593
H -0.100 -0.756 2.413
H -1.174 2.370 2.206

13
O=C(OCBr)[C@@H](O)S conformer 4, 1.90 kcal/mol
O -0.071 0.646 1.293
C 0.190 0.207 0.201
O -0.556 0.393 -0.892
C -1.767 1.097 -0.646
Br -2.745 1.138 -2.291
C 1.410 -0.647 -0.065
O 2.435 -0.297 0.802
S 0.886 -2.396 0.038
H -1.562 2.118 -0.345
H -2.364 0.578 0.094
H 1.748 -0.519 -1.090
H 2.023 -0.028 1.632
H 0.372 -2.290 1.270